## Conformers (calculated, isolated molecules, atoms numbered as in the SMILES, hydrogens last, ±0.004 eV)

### CC(=O)NC[C@H](CN)c1ccc(F)cc1

conformer	shape	energy above the lowest (eV)
1	C1-C2-N4-C5 177°; C2-N4-C5-C6 -95°; N4-C5-C6-C7 66°; C5-C6-C7-N8 60°; C6-C7-N8-H25 -85°; hydrogen bond N8-H···O3 2.16 Å	0.000
2	C1-C2-N4-C5 -179°; C2-N4-C5-C6 98°; N4-C5-C6-C7 -65°; C5-C6-C7-N8 -57°; C6-C7-N8-H25 -157°; hydrogen bond N8-H···O3 2.09 Å	0.036
3	C1-C2-N4-C5 175°; C2-N4-C5-C6 172°; N4-C5-C6-C7 51°; C5-C6-C7-N8 -75°; C6-C7-N8-H25 -65°; hydrogen bond N4-H···N8 2.03 Å	0.074
4	C1-C2-N4-C5 -177°; C2-N4-C5-C6 -159°; N4-C5-C6-C7 -60°; C5-C6-C7-N8 72°; C6-C7-N8-H25 -174°; hydrogen bond N4-H···N8 2.07 Å	0.080
5	C1-C2-N4-C5 -171°; C2-N4-C5-C6 77°; N4-C5-C6-C7 -178°; C5-C6-C7-N8 175°; C6-C7-N8-H25 -177°	0.083

### C=C[C@H](OC(=O)CCl)c1ccccc1

conformer	shape	energy above the lowest (eV)
1	C1-C2-C3-O4 -2°; C2-C3-O4-C5 152°; C3-O4-C5-O6 -1°; O4-C5-C7-Cl8 51°; C2-C3-C9-C10 46°	0.000
2	C1-C2-C3-O4 0°; C2-C3-O4-C5 157°; C3-O4-C5-O6 -5°; O4-C5-C7-Cl8 170°; C2-C3-C9-C10 -129°	0.008
3	C1-C2-C3-O4 -114°; C2-C3-O4-C5 90°; C3-O4-C5-O6 -1°; O4-C5-C7-Cl8 -49°; C2-C3-C9-C10 -52°	0.028
4	C1-C2-C3-O4 -114°; C2-C3-O4-C5 86°; C3-O4-C5-O6 4°; O4-C5-C7-Cl8 -172°; C2-C3-C9-C10 79°	0.032
5	C1-C2-C3-O4 -122°; C2-C3-O4-C5 157°; C3-O4-C5-O6 0°; O4-C5-C7-Cl8 59°; C2-C3-C9-C10 68°	0.042

### O=C(O)[C@]1(CO)CCCCCSC1

conformer	shape	energy above the lowest (eV)
1	O1-C2-O3-H14 1°; O1-C2-C4-C5 1°; C2-C4-C5-O6 -62°; C4-C5-O6-H17 70°; hydrogen bond O6-H···O1 2.12 Å	0.000
2	O1-C2-O3-H14 -1°; O1-C2-C4-C5 -63°; C2-C4-C5-O6 62°; C4-C5-O6-H17 -45°; hydrogen bond O6-H···O1 2.02 Å	0.029
3	O1-C2-O3-H14 -177°; O1-C2-C4-C5 18°; C2-C4-C5-O6 58°; C4-C5-O6-H17 -73°; hydrogen bond O6-H···O1 2.17 Å	0.045
4	O1-C2-O3-H14 -1°; O1-C2-C4-C5 -154°; C2-C4-C5-O6 53°; C4-C5-O6-H17 -77°	0.063
5	O1-C2-O3-H14 -1°; O1-C2-C4-C5 -149°; C2-C4-C5-O6 -76°; C4-C5-O6-H17 65°	0.065

### O=C(/C=C/c1ccco1)OCc1ccccc1

conformer	shape	energy above the lowest (eV)
1	O1-C2-C3-C4 -1°; C3-C4-C5-C6 180°; O1-C2-O10-C11 -2°; C2-O10-C11-C12 -87°; O10-C11-C12-C13 -85°	0.000
2	O1-C2-C3-C4 0°; C3-C4-C5-C6 180°; O1-C2-O10-C11 0°; C2-O10-C11-C12 180°; O10-C11-C12-C13 92°	0.025
3	O1-C2-C3-C4 0°; C3-C4-C5-C6 180°; O1-C2-O10-C11 0°; C2-O10-C11-C12 -180°; O10-C11-C12-C13 61°	0.028
4	O1-C2-C3-C4 176°; C3-C4-C5-C6 179°; O1-C2-O10-C11 -4°; C2-O10-C11-C12 -85°; O10-C11-C12-C13 96°	0.031
5	O1-C2-C3-C4 -179°; C3-C4-C5-C6 -179°; O1-C2-O10-C11 0°; C2-O10-C11-C12 180°; O10-C11-C12-C13 -90°	0.048